Calculated positions (Å) and forces (eV/Å, ±0.009), a distorted molecule. Atoms in the order of the SMILES, hydrogens last

## C[S@@](=O)CC(O)(O)Br

Energy above the relaxed shape: 0.806 eV

atom,x (Å),y (Å),z (Å),Fx (eV/Å),Fy (eV/Å),Fz (eV/Å)
C1,0.031,1.307,2.046,1.719,2.446,-2.050
S2,-0.498,-0.145,1.236,-1.745,-0.317,1.226
O3,-1.830,0.275,0.697,-0.209,-0.434,-0.167
C4,0.559,-0.087,-0.116,4.072,-0.867,-1.223
C5,0.091,-0.969,-1.287,-2.211,1.935,-0.870
O6,-1.156,-0.427,-1.840,2.647,-1.657,0.279
O7,1.015,-0.878,-2.264,-0.634,-1.142,-2.246
Br8,-0.179,-2.872,-0.660,0.041,0.551,-0.198
H9,1.112,1.244,2.278,-0.554,0.032,0.047
H10,-0.540,1.515,2.914,-0.572,-0.152,0.753
H11,-0.129,2.193,1.279,0.273,-1.735,1.515
H12,1.643,-0.475,0.149,-2.123,0.469,-0.093
H13,0.771,0.933,-0.473,-0.678,-0.270,-0.090
H14,-1.672,-0.264,-1.058,-1.095,0.416,0.867
H15,0.563,-1.172,-3.139,1.069,0.726,2.252